Calculated reaction enthalpies from bond strengths (gas phase, 298.15 K, bond dissociation enthalpies in kJ/mol, machine-learned potential, ±2 kJ/mol):

CC(C)(C)c1ncco1 + N (ammonia) -> CC(C)(C)c1nc(N)co1 + [H][H] (hydrogen); broken C-H in CC(C)(C)c1ncco1 497.1, N-H in N (ammonia) 448.6; formed C-N in CC(C)(C)c1nc(N)co1 458.9, H-H in [H][H] (hydrogen) 435.4; ΔH 945.7 - 894.3 = 51.4 kJ/mol